**Computed bond lengths and angles (gas phase, atoms numbered as in the SMILES, hydrogens last)**

**O=C(O)[C@]1(CO)CCCNCC1**

bond: length (Å)
O1=C2: 1.210
C2-O3: 1.329
C2-C4: 1.537
C4-C5: 1.534
C5-O6: 1.410
C4-C7: 1.545
C7-C8: 1.529
C8-C9: 1.521
C9-N10: 1.468
N10-C11: 1.471
C11-C12: 1.525
C12-C4: 1.547

angle: value (degrees)
O1-C2-O3: 120.6
O1-C2-C4: 121.9
O3-C2-C4: 117.5
C2-C4-C5: 106.8
C2-C4-C7: 110.7
C2-C4-C12: 110.4
C5-C4-C7: 106.5
C5-C4-C12: 108.4
C7-C4-C12: 113.7
C4-C5-O6: 112.9
C4-C7-C8: 117.9
C7-C8-C9: 115.4
C8-C9-N10: 112.4
C9-N10-C11: 112.7

**CCO/C=C/[C@H]1C[C@@H](Nc2ncsn2)CN1**

bond: length (Å)
C1-C2: 1.508
C2-O3: 1.421
O3-C4: 1.352
C4=C5: 1.336
C5-C6: 1.491
C6-C7: 1.548
C7-C8: 1.544
C8-N9: 1.454
N9-C10: 1.361
C10:N11: 1.378
N11:C12: 1.303
C12:S13: 1.704
S13:N14: 1.650
C8-C15: 1.522
C15-N16: 1.459
N16-C6: 1.471
N14:C10: 1.320

angle: value (degrees)
C1-C2-O3: 107.6
C2-O3-C4: 116.1
O3-C4-C5: 128.1
C4-C5-C6: 121.4
C5-C6-C7: 114.6
C5-C6-N16: 111.7
C7-C6-N16: 102.5
C6-C7-C8: 105.2
C7-C8-N9: 112.7
C7-C8-C15: 102.5
N9-C8-C15: 108.0
C8-N9-C10: 119.4
N9-C10-N11: 118.4
N9-C10-N14: 122.1

**CCO/C=C\[C@H]1C[C@@H](Nc2ncsn2)CN1**

bond: length (Å)
C1-C2: 1.507
C2-O3: 1.423
O3-C4: 1.361
C4=C5: 1.333
C5-C6: 1.490
C6-C7: 1.547
C7-C8: 1.546
C8-N9: 1.454
N9-C10: 1.361
C10:N11: 1.378
N11:C12: 1.303
C12:S13: 1.704
S13:N14: 1.650
C8-C15: 1.522
C15-N16: 1.460
N16-C6: 1.472
N14:C10: 1.320

angle: value (degrees)
C1-C2-O3: 107.9
C2-O3-C4: 114.1
O3-C4-C5: 122.5
C4-C5-C6: 124.6
C5-C6-C7: 114.5
C5-C6-N16: 111.5
C7-C6-N16: 102.4
C6-C7-C8: 105.0
C7-C8-N9: 112.8
C7-C8-C15: 102.7
N9-C8-C15: 108.2
C8-N9-C10: 119.3
N9-C10-N11: 118.5
N9-C10-N14: 122.0